Conformers, computed (isolated molecules, atoms numbered as in the SMILES, hydrogens last, machine-learned potential, ±0.1 kcal/mol):

C#CCC=C=Cc1ccc(OC)cc1:

conformer: shape | relative energy (kcal/mol)
1: C2-C3-C4-C5 122°; C5-C6-C7-C8 -177°; C9-C10-O11-C12 2° | 0.00
2: C2-C3-C4-C5 125°; C5-C6-C7-C8 -179°; C9-C10-O11-C12 0° | 0.01
3: C2-C3-C4-C5 122°; C5-C6-C7-C8 3°; C9-C10-O11-C12 -1° | 0.12
4: C2-C3-C4-C5 121°; C5-C6-C7-C8 179°; C9-C10-O11-C12 0° | 0.19
5: C2-C3-C4-C5 122°; C5-C6-C7-C8 0°; C9-C10-O11-C12 -1° | 0.37

C#CCC=C=Cc1ccco1:

1: C2-C3-C4-C5 -123°; C5-C6-C7-C8 -178° | 0.00
2: C2-C3-C4-C5 127°; C5-C6-C7-C8 -179° | 0.17
3: C2-C3-C4-C5 123°; C5-C6-C7-C8 -179° | 0.17
4: C2-C3-C4-C5 123°; C5-C6-C7-C8 2° | 0.34
5: C2-C3-C4-C5 124°; C5-C6-C7-C8 -1° | 0.50